Geometry (computed, isolated molecules, Å, at the energy minimum)

34
C12H17NO4
C -2.968 -0.846 1.057
H 1.027 3.813 -0.311
C 0.462 1.941 2.448
H -3.352 -1.316 1.955
O 0.250 -0.581 -2.135
O -1.206 -0.952 -0.468
O 0.029 -2.662 -1.180
H 1.298 -1.584 0.772
C -1.608 -1.394 0.748
H 0.774 5.103 1.705
C 1.217 -0.849 -0.024
H -1.701 -0.336 -2.805
H -0.915 -1.852 -3.298
H 0.459 4.419 3.182
H -2.879 0.229 1.212
C 1.010 0.524 0.556
H 2.130 -0.873 -0.619
H -3.641 -1.009 0.219
H -0.402 -0.308 -4.019
C 1.238 -3.235 -1.653
H 0.199 2.038 3.494
O -0.957 -2.093 1.475
H 1.395 1.577 -1.270
C 0.928 2.934 0.315
H 1.629 -2.682 -2.508
H 1.993 -3.274 -0.868
C 0.086 -1.290 -0.957
N 0.311 4.351 2.189
H 0.570 -0.194 2.526
C 0.585 3.085 1.660
C 1.137 1.674 -0.224
C -0.762 -0.790 -3.116
H 0.991 -4.247 -1.957
C 0.674 0.682 1.899
SMILES: COC(Cc1ccc(N)cc1)(OC)OC(C)=O

12
C6H4BrF
F 2.372 0.194 1.173
Br 0.466 2.347 2.110
C -1.059 0.843 0.231
C 0.171 0.974 0.863
H 1.815 -1.625 -0.544
C -1.260 -0.181 -0.687
C -0.233 -1.074 -0.973
C 1.187 0.077 0.568
H -0.388 -1.871 -1.685
C 0.999 -0.947 -0.344
H -2.219 -0.279 -1.174
H -1.849 1.543 0.463
SMILES: Fc1ccccc1Br

19
C6H8N2O2S
C -0.026 -0.683 -0.669
N -0.154 1.153 0.975
C 1.475 -2.689 -0.204
H 0.154 -2.339 -1.918
H -0.754 -0.236 -1.329
C 0.487 -1.878 -0.997
H 1.141 -0.350 1.146
C 2.620 -3.078 -1.031
H 0.991 -3.604 0.145
N 3.514 -3.381 -1.697
H -1.928 2.942 2.149
H -2.452 3.855 0.702
H -0.728 3.860 1.183
O -0.917 2.325 -1.142
H 1.845 -2.167 0.673
S -1.402 1.883 0.129
C 0.343 0.056 0.533
O -2.562 1.049 0.197
C -1.647 3.283 1.158
SMILES: CS(=O)(=O)/N=C\C=C/CC#N

27
C10H10N2O4S
C 0.521 1.577 2.179
C -3.473 -2.477 0.562
C 0.471 -0.643 0.483
O -1.938 -1.262 -0.840
C -0.107 1.608 -1.864
H 0.664 -0.248 -2.489
N -0.871 2.288 -1.325
O 3.983 0.628 -0.339
C 1.582 1.356 1.312
C -0.576 0.721 2.180
H -3.898 -2.849 -0.362
H -3.158 -3.301 1.198
H -1.421 0.896 2.829
H 0.536 2.426 2.845
H 0.915 1.081 -3.610
N 2.255 1.006 -2.017
H 0.473 -1.505 -0.164
O -1.687 -1.219 1.413
C 1.536 0.249 0.470
C 0.918 0.808 -2.557
C -2.301 -1.601 0.250
C -0.591 -0.376 1.334
H -4.216 -1.901 1.109
H 2.433 2.020 1.285
H 2.518 1.969 -1.860
S 2.760 0.045 -0.776
O 2.670 -1.297 -1.244
SMILES: CC(=O)Oc1cccc(S(=O)(=O)NCC#N)c1

15
C4H6N2O3
C -0.907 -0.520 -1.047
H -0.507 0.599 -2.730
O -1.693 -1.251 -0.474
N -1.090 -0.106 -2.324
C 0.249 -0.061 1.103
C 1.558 -0.079 1.861
N -0.556 1.071 1.666
H -1.954 -0.344 -2.776
H -0.321 -0.941 1.431
O -1.114 1.729 0.828
O 2.618 -0.325 1.345
C 0.385 -0.065 -0.396
H 1.175 -0.766 -0.667
H 0.683 0.918 -0.758
H 1.475 0.141 2.937
SMILES: NC(=O)C[C@@H](C=O)N=O

23
C6H7N7O2S
H -1.015 -1.233 -0.195
N -0.602 1.035 -1.095
O 1.534 0.265 -1.305
N 0.648 -2.185 3.292
N -1.124 4.525 -1.895
N -0.515 -2.322 3.973
H 0.321 -3.156 -0.384
S 0.479 4.574 -2.243
H -1.550 0.777 -0.884
C -1.441 3.307 -1.511
H -2.466 3.093 -1.239
C 0.366 -2.188 1.984
H 1.686 -2.104 -0.913
H 1.761 2.484 -1.970
C -0.383 2.358 -1.487
N -1.440 -2.401 3.091
N -0.119 -1.170 -0.652
C 0.368 0.071 -1.031
C 0.792 2.942 -1.886
C 0.798 -2.184 -0.301
H 1.530 -2.105 3.764
N -0.931 -2.318 1.824
O 1.303 -2.064 1.064
SMILES: O=C(NCOc1nnn[nH]1)Nc1cnsc1